## Tautomers (calculated, gas phase, 298.15 K, ±0.5 kcal/mol)

| tautomer A | tautomer B | ΔH (A to B) (kcal/mol) | ΔG (A to B) (kcal/mol) |
| --- | --- | --- | --- |
| N#Cc1ccc(CNC(=O)CS)cc1 | N#Cc1ccc(CNC(O)C=S)cc1 | 29.2 | 29.4 |
| N#Cc1ccc(CNC(=O)CS)cc1 | N#Cc1ccc(CNC(O)=CS)cc1 | 19.0 | 19.4 |
| N#Cc1ccc(CNC(=O)CS)cc1 | N#Cc1ccc(CN=C(O)CS)cc1 | 14.2 | 14.4 |
| O=C(O)CCC(=O)C(O)B(O)O | O=C(B(O)O)C(O)CC=C(O)O | 30.1 | 29.3 |
| O=C(O)CCC(=O)C(O)B(O)O | O=C(CC=C(O)O)C(O)B(O)O | 20.8 | 21.0 |
| O=C(O)CCC(=O)C(O)B(O)O | O=C(O)CCC(O)C(=O)B(O)O | 7.5 | 7.5 |
| O=C(O)CCC(=O)C(O)B(O)O | OB(O)C(O)C(O)=CC=C(O)O | 34.4 | 33.1 |